Bond dissociation enthalpy by substituent (computed, gas phase, 298.15 K, machine-learned potential, ±2 kJ/mol):

substituent: molecule | product | bond dissociation enthalpy (kJ/mol)
ethynyl: C#CC(C)CCN | C#C[CH]CCN + [CH3] | 328
formyl: CC(C=O)CCN | [CH3] + NCC[CH]C=O | 333
methylthio: CSC(C)CCN | CS[CH]CCN + [CH3] | 342
acetamido: CC(=O)NC(C)CCN | CC(=O)N[CH]CCN + [CH3] | 346
cyano: CC(C#N)CCN | [CH3] + N#C[CH]CCN | 349
amino: CC(N)CCN | [CH3] + N[CH]CCN | 349
carboxy: CC(CCN)C(=O)O | [CH3] + NCC[CH]C(=O)O | 350
tert-butyl: CC(CCN)C(C)(C)C | [CH3] + CC(C)(C)[CH]CCN | 357
carbamoyl: CC(CCN)C(N)=O | [CH3] + NCC[CH]C(N)=O | 357
methoxy: COC(C)CCN | CO[CH]CCN + [CH3] | 357
dimethylphosphoryl: CC(CCN)P(C)(C)=O | [CH3] + CP(C)(=O)[CH]CCN | 358
isopropyl: CC(C)C(C)CCN | CC(C)[CH]CCN + [CH3] | 363
ethyl: CCC(C)CCN | CC[CH]CCN + [CH3] | 364
methyl: CC(C)CCN | [CH3] + C[CH]CCN | 367
aminomethyl: CC(CN)CCN | [CH3] + NC[CH]CCN | 368
chloro: CC(Cl)CCN | [CH3] + NCC[CH]Cl | 372
nitrosooxy: CC(CCN)ON=O | [CH3] + NCC[CH]ON=O | 373
methylsulfonyl: CC(CCN)S(C)(=O)=O | [CH3] + CS(=O)(=O)[CH]CCN | 374
bromo: CC(Br)CCN | [CH3] + NCC[CH]Br | 375
acetoxy: CC(=O)OC(C)CCN | CC(=O)O[CH]CCN + [CH3] | 381

chloro: CCNC(=O)OCCl | CCN[C]=O + [O]CCl | 396
methylthio: CCNC(=O)OCSC | CCN[C]=O + CSC[O] | 406
carbamoyl: CCNC(=O)OCC(N)=O | CCN[C]=O + NC(=O)C[O] | 410
amino: CCNC(=O)OCN | CCN[C]=O + NC[O] | 412
tert-butyl: CCNC(=O)OCC(C)(C)C | CCN[C]=O + CC(C)(C)C[O] | 413
aminomethyl: CCNC(=O)OCCN | CCN[C]=O + NCC[O] | 414
vinyl: C=CCOC(=O)NCC | C=CC[O] + CCN[C]=O | 415
ethyl: CCCOC(=O)NCC | CCC[O] + CCN[C]=O | 415
cyclopropyl: CCNC(=O)OCC1CC1 | CCN[C]=O + [O]CC1CC1 | 415
isopropyl: CCNC(=O)OCC(C)C | CCN[C]=O + CC(C)C[O] | 415
mercapto: CCNC(=O)OCS | CCN[C]=O + [O]CS | 416
H: CCNC(=O)OC | CCN[C]=O + C[O] | 416
methyl: CCNC(=O)OCC | CCN[C]=O + CC[O] | 416
hydroxy: CCNC(=O)OCO | CCN[C]=O + [O]CO | 416
phenyl: CCNC(=O)OCc1ccccc1 | CCN[C]=O + [O]Cc1ccccc1 | 416
dimethylamino: CCNC(=O)OCN(C)C | CCN[C]=O + CN(C)C[O] | 416
hydroxymethyl: CCNC(=O)OCCO | CCN[C]=O + [O]CCO | 419
carboxy: CCNC(=O)OCC(=O)O | CCN[C]=O + [O]CC(=O)O | 421
acetamido: CCNC(=O)OCNC(C)=O | CCN[C]=O + CC(=O)NC[O] | 423
methoxycarbonyl: CCNC(=O)OCC(=O)OC | CCN[C]=O + COC(=O)C[O] | 425

benzyl: CCCCCc1ccccc1 | C[CH]CCCc1ccccc1 + [H] | 411
hydroxymethyl: CCCCCO | C[CH]CCCO + [H] | 412
dimethylamino: CCCCN(C)C | C[CH]CCN(C)C + [H] | 412
formyl: CCCCC=O | C[CH]CCC=O + [H] | 413
vinyl: C=CCCCC | C=CCC[CH]C + [H] | 413
cyclopropyl: CCCCC1CC1 | C[CH]CCC1CC1 + [H] | 413
isopropyl: CCCCC(C)C | C[CH]CCC(C)C + [H] | 413
H: CCCC (butane) | C[CH]CC + [H] | 413
methyl: CCCCC (pentane) | C[CH]CCC + [H] | 413
acetamido: CCCCNC(C)=O | C[CH]CCNC(C)=O + [H] | 413
fluoromethyl: CCCCCF | C[CH]CCCF + [H] | 413
tert-butyl: CCCCC(C)(C)C | C[CH]CCC(C)(C)C + [H] | 413
phenyl: CCCCc1ccccc1 | C[CH]CCc1ccccc1 + [H] | 413
methylsulfinyl: CCCCS(C)=O | C[CH]CCS(C)=O + [H] | 413
methoxy: CCCCOC | C[CH]CCOC + [H] | 414
cyanomethyl: CCCCCC#N | C[CH]CCCC#N + [H] | 414
fluoro: CCCCF | C[CH]CCF + [H] | 414
acetyl: CCCCC(C)=O | C[CH]CCC(C)=O + [H] | 414
chloro: CCCCCl | C[CH]CCCl + [H] | 414
cyano: CCCCC#N | C[CH]CCC#N + [H] | 415